Computed proton affinities (gas phase, 298.15 K, ±0.02 eV)

CC1CCCC1S

ion formed: atom | proton affinity (eV)
CC1CCCC1[SH2+]: S | 8.442

Nc1ccc(C(Br)CC(F)F)cc1

[NH3+]c1ccc(C(Br)CC(F)F)cc1: N | 9.019

CC(=O)Nc1cocc1S(C)(=O)=O

CC(=[OH+])Nc1cocc1S(C)(=O)=O: O | 9.102